Calculated positions (Å) and forces (eV/Å, ±0.009), a distorted molecule. Atoms in the order of the SMILES, hydrogens last

CC(=O)N[C@H](Cl)CB(O)O:

Energy above the relaxed shape: 1.269 eV

{"atoms": ["C", "C", "O", "N", "C", "Cl", "C", "B", "O", "O", "H", "H", "H", "H", "H", "H", "H", "H", "H"],
 "positions": [[-2.235, 2.072, 0.405], [-2.075, 0.492, 0.506], [-2.823, -0.225, 0.756], [-0.693, 0.213, 0.123], [-0.274, -1.133, 0.232], [0.27, -1.503, 1.96], [0.851, -1.474, -0.724], [2.156, -0.579, -0.633], [2.864, -0.384, -1.777], [2.591, 0.022, 0.511], [-2.504, 2.337, -0.617], [-3.069, 2.306, 1.057], [-1.362, 2.656, 0.692], [0.014, 0.927, 0.063], [-1.146, -1.765, 0.119], [1.132, -2.518, -0.566], [0.452, -1.411, -1.739], [3.661, 0.125, -1.618], [2.094, -0.259, 1.286]],
 "forces": [[-0.736, -1.139, 0.244], [13.645, 13.862, -4.569], [-11.561, -11.458, 3.864], [-1.364, -1.386, 0.279], [0.234, 0.474, -0.251], [0.071, -0.127, 0.186], [0.016, -0.157, 0.006], [-0.045, 0.018, 0.026], [-0.03, -0.034, -0.009], [0.034, 0.001, -0.034], [-0.016, -0.092, 0.008], [-0.091, 0.298, 0.014], [0.059, -0.333, 0.058], [-0.281, 0.144, 0.165], [0.019, -0.092, -0.007], [0.033, -0.008, -0.022], [0.004, 0.006, 0.023], [0.033, 0.027, 0.009], [-0.024, -0.007, 0.012]]}